## Tautomeric equilibria (calculated, gas phase, 298.15 K, machine-learned potential, ±1.9 kJ/mol)

| tautomer A | tautomer B | ΔH (A to B) (kJ/mol) | ΔG (A to B) (kJ/mol) |
| --- | --- | --- | --- |
| [N-]=[N+]=NC(=O)Cc1ccc(N)cc1 | [N-]=[N+]=NC(O)=Cc1ccc(N)cc1 | 74 | 73 |
| [N-]=[N+]=NC(=O)Cc1ccc([N+](=O)[O-])cc1 | [N-]=[N+]=NC(O)=Cc1ccc([N+](=O)[O-])cc1 | 67 | 68 |
| C#CCC(=O)NC | C#CC=C(O)NC | 68 | 72 |
| C#CCC(=O)NC | C#CCC(O)=NC | 66 | 68 |